Conformers, computed (gas phase, atoms numbered as in the SMILES, hydrogens last, ±0.4 kJ/mol)

C#C[C@@H]1CC[C@@H](C#C[C@@H]2CCCCO2)CN[C@@H]1CCO

| conformer | shape | energy above the lowest (kJ/mol) |
| --- | --- | --- |
| 1 | N16-C17-C18-C19 61°; C17-C18-C19-O20 -70°; C18-C19-O20-H45 39°; C8 on C9 axial; hydrogen bond O20-H···N16 1.97 Å | 0.0 |
| 2 | N16-C17-C18-C19 65°; C17-C18-C19-O20 64°; C18-C19-O20-H45 -175°; C8 on C9 equatorial | 11.0 |
| 3 | N16-C17-C18-C19 178°; C17-C18-C19-O20 -53°; C18-C19-O20-H45 -65°; C8 on C9 axial | 11.1 |
| 4 | N16-C17-C18-C19 67°; C17-C18-C19-O20 63°; C18-C19-O20-H45 68°; C8 on C9 equatorial | 12.6 |
| 5 | N16-C17-C18-C19 178°; C17-C18-C19-O20 -54°; C18-C19-O20-H45 -177°; C8 on C9 equatorial | 13.5 |

C#C[C@@H]1CC[C@@H](C#C[C@@H]2CCCCO2)CN[C@H]1CCO

| conformer | shape | energy above the lowest (kJ/mol) |
| --- | --- | --- |
| 1 | N16-C17-C18-C19 -51°; C17-C18-C19-O20 -53°; C18-C19-O20-H45 -174°; C8 on C9 axial | 0.0 |
| 2 | N16-C17-C18-C19 -67°; C17-C18-C19-O20 178°; C18-C19-O20-H45 -180°; C8 on C9 axial | 3.7 |
| 3 | N16-C17-C18-C19 51°; C17-C18-C19-O20 66°; C18-C19-O20-H45 173°; C8 on C9 axial | 5.5 |
| 4 | N16-C17-C18-C19 -175°; C17-C18-C19-O20 174°; C18-C19-O20-H45 176°; C8 on C9 axial | 6.9 |
| 5 | N16-C17-C18-C19 -174°; C17-C18-C19-O20 178°; C18-C19-O20-H45 -61°; C8 on C9 axial | 8.6 |

C#C[C@@H]1CC[C@@H](C#C[C@H]2CCCCO2)CN[C@H]1CCO

| conformer | shape | energy above the lowest (kJ/mol) |
| --- | --- | --- |
| 1 | N16-C17-C18-C19 -61°; C17-C18-C19-O20 69°; C18-C19-O20-H45 -41°; C8 on C9 equatorial; hydrogen bond O20-H···N16 1.97 Å | 0.0 |
| 2 | N16-C17-C18-C19 45°; C17-C18-C19-O20 -77°; C18-C19-O20-H45 41°; C8 on C9 equatorial; hydrogen bond O20-H···N16 2.03 Å | 10.2 |
| 3 | N16-C17-C18-C19 -62°; C17-C18-C19-O20 69°; C18-C19-O20-H45 -43°; C8 on C9 axial; hydrogen bond O20-H···N16 1.98 Å | 11.5 |
| 4 | N16-C17-C18-C19 -62°; C17-C18-C19-O20 -63°; C18-C19-O20-H45 176°; C8 on C9 equatorial | 12.8 |
| 5 | N16-C17-C18-C19 -65°; C17-C18-C19-O20 178°; C18-C19-O20-H45 -177°; C8 on C9 equatorial | 15.8 |